Relaxed molecules, computed positions (Å). Atoms in no particular order

atom x y z
H1 -0.748 1.920 -2.433
C2 -0.464 2.362 -1.479
H3 -0.736 3.417 -1.498
C4 1.488 0.381 -1.050
H5 1.806 -1.134 1.133
H6 -2.246 -0.658 3.669
C7 -1.418 -1.325 1.374
C8 -0.194 -1.848 1.314
C9 1.354 -0.283 -2.388
O10 0.540 -0.088 -0.111
H11 -1.647 -0.425 0.816
C12 0.928 -1.302 0.496
C13 -2.512 -1.907 2.208
C14 0.319 -1.040 -2.747
H15 2.498 2.535 0.863
H16 -3.374 -2.157 1.591
H17 0.036 -2.746 1.879
C18 1.482 2.709 0.511
H19 1.218 -2.036 -0.266
H20 -0.491 -1.236 -2.057
H21 1.274 3.775 0.605
H22 0.782 2.147 1.128
O23 -3.000 -0.978 3.169
H24 -2.167 -2.826 2.691
H25 -1.005 1.863 -0.675
P26 1.350 2.230 -1.255
H27 2.506 0.213 -0.667
H28 0.264 -1.476 -3.734
H29 2.156 -0.084 -3.089

SMILES: C=C[C@H](OC/C=C/CO)P(C)C

atom x y z
O1 0.063 0.137 -1.351
H2 -0.839 -0.948 2.749
H3 -1.511 2.042 2.193
N4 0.520 -3.210 -1.647
H5 2.769 1.024 0.318
C6 -1.532 -0.671 -2.885
C7 1.535 1.260 3.156
C8 -0.815 2.020 1.352
H9 -3.386 -1.540 -3.327
H10 1.975 2.252 3.040
H11 -0.768 -1.217 1.006
C12 1.377 0.413 -1.042
H13 0.598 -1.672 2.022
H14 -1.375 1.762 0.453
H15 2.056 0.357 -1.888
H16 0.905 1.278 4.047
Si17 0.546 0.777 1.648
C18 -2.378 -1.693 -2.972
C19 1.725 0.760 0.195
C20 -0.183 -0.924 1.877
H21 0.566 -0.502 -3.240
H22 -1.831 0.332 -3.157
H23 2.348 0.555 3.338
H24 -0.411 3.025 1.222
H25 -2.089 -2.697 -2.695
C26 -0.110 -0.774 -2.421
C27 0.244 -2.143 -1.992

SMILES: C=C[C@H](C#N)O/C=C\[Si](C)(C)C

atom x y z
H1 -2.675 -3.519 -0.080
C2 -0.630 -0.929 -0.952
H3 -0.146 1.226 -2.372
H4 2.947 2.327 0.207
H5 1.015 -3.030 -0.362
P6 0.642 2.981 0.705
H7 -1.578 -1.207 1.657
C8 -0.889 -1.981 1.316
H9 2.086 1.053 1.092
H10 -1.146 -2.910 1.824
C11 1.287 4.669 0.442
C12 -0.012 -3.286 -0.624
H13 -0.060 -3.447 -1.702
H14 -0.251 0.418 0.632
H15 -3.120 -1.818 -0.273
H16 -2.496 -2.730 -1.651
H17 0.120 -1.700 1.619
H18 -0.271 -4.222 -0.129
C19 -0.293 0.262 -0.440
C20 -2.406 -2.584 -0.574
H21 2.087 4.674 -0.296
H22 1.654 5.063 1.390
H23 0.478 5.311 0.095
N24 0.399 2.568 -0.958
C25 2.239 2.127 1.012
C26 0.002 1.402 -1.304
H27 2.656 2.485 1.954
H28 -0.662 -1.024 -2.036
C29 -0.978 -2.178 -0.192

SMILES: CP(C)/N=C\C=C\C(C)(C)C